Calculated tautomeric equilibria (gas phase, 298.15 K, ±0.02 eV)

tautomer A	tautomer B	ΔH (A to B) (eV)	ΔG (A to B) (eV)
CC(C=N)[Si](C)(C)C	CC(=CN)[Si](C)(C)C	-0.033	-0.043
CC(C=O)C=C(O)O	CC(=CO)CC(=O)O	-0.681	-0.690
CC(C=O)CC(=O)O	CC(=CO)CC(=O)O	0.273	0.300
CC(C=C(O)O)=CO	CC(=CO)CC(=O)O	-0.913	-0.911
CC(C=O)N(C)C	CC(=CO)N(C)C	0.141	0.151
CC(C=O)c1ccncc1	CC(=CO)c1ccncc1	0.220	0.243
CC(C=O)=C1C=CNC=C1	CC(=CO)c1ccncc1	-0.248	-0.247
CC(=CS(C)=O)C(=N)O	CC(=CS(C)=O)C(N)=O	-0.478	-0.509
CC(C=S)c1ccc(N)cc1	CC(=CS)c1ccc(N)cc1	-0.182	-0.213
CC(=C=[N+]([O-])O)S(C)=O	CC(=C[N+](=O)[O-])S(C)=O	-1.545	-1.494
CC(=CC1=CCC(=N)C=C1)C(=N)O	CC(=Cc1ccc(N)cc1)C(N)=O	-1.668	-1.667
CC(=CC1=CCC(=N)C=C1)C(N)=O	CC(=Cc1ccc(N)cc1)C(N)=O	-1.183	-1.161
CC(C=C1C=CC(=N)C=C1)C(=N)O	CC(=Cc1ccc(N)cc1)C(N)=O	-1.349	-1.358
CC(=Cc1ccc(N)cc1)C(=N)O	CC(=Cc1ccc(N)cc1)C(N)=O	-0.462	-0.477
CC(=Cc1ccncc1)C(=N)O	CC(=Cc1ccncc1)C(N)=O	-0.503	-0.502
C=C(O)C(C)=CBr	CC(=O)C(C)=CBr	-0.475	-0.510
C=C(O)C(C)C=C1CCC1	CC(=O)C(C)=CC1CCC1	-0.658	-0.690
C=C(O)C(C)=CC1CCC1	CC(=O)C(C)=CC1CCC1	-0.518	-0.551
CC(O)=C(C)C=C1CCC1	CC(=O)C(C)=CC1CCC1	-0.448	-0.458
CC(=O)C(C)C=C1CCC1	CC(=O)C(C)=CC1CCC1	-0.127	-0.116
C=C(O)C(C)=CS(C)(=O)=O	CC(=O)C(C)=CS(C)(=O)=O	-0.416	-0.447